**Computed enthalpies of homolysis (gas phase, 298.15 K, some bonds left out, machine-learned potential, ±0.02 eV)**

COC(=O)CC=Cc1cccc([N+](=O)[O-])c1

bond	radicals formed	enthalpy of homolysis (eV)
C-C	[CH]=CCC(=O)OC + O=[N+]([O-])c1c[c]ccc1	5.108
C-H	COC(=O)CC=Cc1cc[c]c([N+](=O)[O-])c1 + hydrogen atom, [H]	5.027
C-H	COC(=O)CC=Cc1[c]c([N+](=O)[O-])ccc1 + hydrogen atom, [H]	5.003
C-H	COC(=O)CC=Cc1c[c]cc([N+](=O)[O-])c1 + hydrogen atom, [H]	4.918
C-H	COC(=O)CC=Cc1[c]ccc([N+](=O)[O-])c1 + hydrogen atom, [H]	4.896
C-H	COC(=O)C[C]=Cc1cccc([N+](=O)[O-])c1 + hydrogen atom, [H]	4.760
C-H	COC(=O)CC=[C]c1cccc([N+](=O)[O-])c1 + hydrogen atom, [H]	4.551
C-O	methoxy radical, C[O] + O=[C]CC=Cc1cccc([N+](=O)[O-])c1	4.360
C-H	[CH2]OC(=O)CC=Cc1cccc([N+](=O)[O-])c1 + hydrogen atom, [H]	4.324
C-C	[CH2]C(=O)OC + [CH]=Cc1cccc([N+](=O)[O-])c1	4.213
C-O	methyl radical, [CH3] + [O]C(=O)CC=Cc1cccc([N+](=O)[O-])c1	3.834
C-H	COC(=O)[CH]C=Cc1cccc([N+](=O)[O-])c1 + hydrogen atom, [H]	3.382
C-C	CO[C]=O + [CH2]C=Cc1cccc([N+](=O)[O-])c1	3.228
C-N	COC(=O)CC=Cc1c[c]ccc1 + O=[N+][O-]	3.196

CCCOC(=O)C(O)OC(C)=O

bond	radicals formed	enthalpy of homolysis (eV)
O-H	CCCOC(=O)C([O])OC(C)=O + hydrogen atom, [H]	4.693
C-H	[CH2]CCOC(=O)C(O)OC(C)=O + hydrogen atom, [H]	4.435
C-O	CCC[O] + CC(=O)OC(O)[C]=O	4.398
C-H	C[CH]COC(=O)C(O)OC(C)=O + hydrogen atom, [H]	4.315
C-H	CC[CH]OC(=O)C(O)OC(C)=O + hydrogen atom, [H]	4.302
C-H	[CH2]C(=O)OC(O)C(=O)OCCC + hydrogen atom, [H]	4.298
C-O	CCCOC(=O)C([O])O + acetyl radical, C[C]=O	4.275
C-C	CCCOC(=O)C(O)O[C]=O + methyl radical, [CH3]	4.103
C-O	CCCOC(=O)[CH]OC(C)=O + hydroxyl radical, [OH]	4.052
C-O	[CH2]CC + CC(=O)OC(O)C([O])=O	4.000
C-C	methyl radical, [CH3] + [CH2]COC(=O)C(O)OC(C)=O	3.949
C-H	CCCOC(=O)[C](O)OC(C)=O + hydrogen atom, [H]	3.899
C-C	CCCO[C]=O + CC(=O)O[CH]O	3.824
C-O	CCCOC(=O)[CH]O + CC([O])=O	3.334

Nc1cccc2cc(Br)[nH]c12

bond	radicals formed	enthalpy of homolysis (eV)
C-H	Nc1cccc2[c]c(Br)[nH]c12 + hydrogen atom, [H]	5.240
C-H	Nc1cc[c]c2cc(Br)[nH]c12 + hydrogen atom, [H]	4.948
C-H	Nc1[c]ccc2cc(Br)[nH]c12 + hydrogen atom, [H]	4.927
C-H	Nc1c[c]cc2cc(Br)[nH]c12 + hydrogen atom, [H]	4.895
C-N	amino radical, [NH2] + Brc1cc2ccc[c]c2[nH]1	4.512
C-Br	Nc1cccc2c[c][nH]c12 + bromine atom, [Br]	3.757
N-H	[NH]c1cccc2cc(Br)[nH]c12 + hydrogen atom, [H]	3.676
N-H	Nc1cccc2c1[N]C(Br)=C2 + hydrogen atom, [H]	3.639

CC(=O)c1cc2ccc(Br)cc2o1

bond	radicals formed	enthalpy of homolysis (eV)
C-H	CC(=O)c1[c]c2ccc(Br)cc2o1 + hydrogen atom, [H]	5.265
C-H	CC(=O)c1cc2ccc(Br)[c]c2o1 + hydrogen atom, [H]	5.050
C-H	CC(=O)c1cc2c[c]c(Br)cc2o1 + hydrogen atom, [H]	4.970
C-H	CC(=O)c1cc2[c]cc(Br)cc2o1 + hydrogen atom, [H]	4.940
C-C	acetyl radical, C[C]=O + Brc1ccc2c[c]oc2c1	4.591
C-H	[CH2]C(=O)c1cc2ccc(Br)cc2o1 + hydrogen atom, [H]	4.161
C-C	methyl radical, [CH3] + O=[C]c1cc2ccc(Br)cc2o1	3.792
C-Br	CC(=O)c1cc2cc[c]cc2o1 + bromine atom, [Br]	3.548

C=CC(=S)CCC(C)=O

bond	radicals formed	enthalpy of homolysis (eV)
C-H	[CH]=CC(=S)CCC(C)=O + hydrogen atom, [H]	4.823
C-C	vinyl radical, [CH]=C + CC(=O)CC[C]=S	4.212
C-H	[CH2]C(=O)CCC(=S)C=C + hydrogen atom, [H]	4.194
C-H	C=[C]C(=S)CCC(C)=O + hydrogen atom, [H]	4.076
C-H	C=CC(=S)C[CH]C(C)=O + hydrogen atom, [H]	3.958
C-C	C=CC(=S)CC[C]=O + methyl radical, [CH3]	3.674
C-C	[CH2]CC(=S)C=C + acetyl radical, C[C]=O	3.666
C-H	C=CC(=S)[CH]CC(C)=O + hydrogen atom, [H]	3.584
C-C	C=C[C]=S + [CH2]CC(C)=O	3.504
C-C	[CH2]C(=S)C=C + [CH2]C(C)=O	2.906

CP(C)CC(=S)Cc1ccccc1

bond	radicals formed	enthalpy of homolysis (eV)
C-H	CP(C)CC(=S)Cc1cc[c]cc1 + hydrogen atom, [H]	4.897
C-H	CP(C)CC(=S)Cc1[c]cccc1 + hydrogen atom, [H]	4.890
C-H	CP(C)CC(=S)Cc1c[c]ccc1 + hydrogen atom, [H]	4.882
C-H	[CH2]P(C)CC(=S)Cc1ccccc1 + hydrogen atom, [H]	4.199
C-C	[CH2]C(=S)CP(C)C + phenyl radical, [c]1ccccc1	3.751
C-C	[CH2]P(C)C + S=[C]Cc1ccccc1	3.601
C-H	CP(C)[CH]C(=S)Cc1ccccc1 + hydrogen atom, [H]	3.595
C-H	CP(C)CC(=S)[CH]c1ccccc1 + hydrogen atom, [H]	3.445
C-P	methyl radical, [CH3] + C[P]CC(=S)Cc1ccccc1	3.222
C-C	CP(C)C[C]=S + benzyl radical, [CH2]c1ccccc1	3.131
C-P	C[P]C + [CH2]C(=S)Cc1ccccc1	2.506